**Proton affinities (computed, isolated molecules, 298.15 K, ±0.5 kcal/mol)**

O=S(=O)(CBr)NCO:

ion formed	atom	proton affinity (kcal/mol)
O=S(=[OH+])(CBr)NCO	O	190.0
O=S(=O)(CBr)NC[OH2+]	O	188.7

N#CC1CC(=O)N(O)C1:

ion formed	atom	proton affinity (kcal/mol)
N#CC1CC(=[OH+])N(O)C1	O	201.1
[NH+]#CC1CC(=O)N(O)C1	N	183.3

CCOc1cccnn1:

ion formed	atom	proton affinity (kcal/mol)
CCOc1ccc[nH+]n1	N	224.0
CCOc1cccn[nH+]1	N	223.0
CC[OH+]c1cccnn1	O	182.9

CC(=O)C=C(O)CCl:

ion formed	atom	proton affinity (kcal/mol)
CC(=[OH+])C=C(O)CCl	O	204.7

CC(=O)CN1C=CCC1:

ion formed	atom	proton affinity (kcal/mol)
CC(=O)C[NH+]1C=CCC1	N	226.5

CC(CS)CC1CC1:

ion formed	atom	proton affinity (kcal/mol)
CC(C[SH2+])CC1CC1	S	194.4

Nc1cnccc1Cl:

ion formed	atom	proton affinity (kcal/mol)
Nc1c[nH+]ccc1Cl	N	225.0
[NH3+]c1cnccc1Cl	N	201.0